## Calculated reaction enthalpies from bond strengths (gas phase, 298.15 K, bond dissociation enthalpies in kJ/mol, from a machine-learned potential, ±1.9 kJ/mol)

Clc1nnc[nH]1 + chloromethane (CCl) -> Cn1cnnc1Cl + hydrogen chloride (Cl): ΔH -20 kJ/mol
  broken: N-H in Clc1nnc[nH]1 413, C-Cl in chloromethane (CCl) 350
  formed: N-C in Cn1cnnc1Cl 352, H-Cl in hydrogen chloride (Cl) 431